**Calculated bonds broken and formed (isolated molecules, 298.15 K, bond dissociation enthalpies in kcal/mol, ±0.5 kcal/mol)**

Nc1ccnc(F)n1 + ClCl -> Nc1nc(F)ncc1Cl + Cl; broken C-H in Nc1ccnc(F)n1 116.0, Cl-Cl in ClCl 57.8; formed C-Cl in Nc1nc(F)ncc1Cl 98.9, H-Cl in Cl 103.0; ΔH 173.8 - 201.9 = -28.1 kcal/mol